**Effects of one substituent, calculated (isolated molecules, 298.15 K, from a machine-learned potential, ±0.03 eV)**

Bond dissociation enthalpy

substituent: molecule; product; bond dissociation enthalpy (eV)
amino: CN(C)C1CCN(N)CC1; CN(C)C1[CH]CN(N)CC1 + [H]; 4.335
hydroxy: CN(C)C1CCN(O)CC1; CN(C)C1[CH]CN(O)CC1 + [H]; 4.338
methoxycarbonyl: COC(=O)N1CCC(N(C)C)CC1; COC(=O)N1C[CH]C(N(C)C)CC1 + [H]; 4.343
acetyl: CC(=O)N1CCC(N(C)C)CC1; CC(=O)N1C[CH]C(N(C)C)CC1 + [H]; 4.344
acetoxy: CC(=O)ON1CCC(N(C)C)CC1; CC(=O)ON1C[CH]C(N(C)C)CC1 + [H]; 4.345
dimethylamino: CN(C)C1CCN(N(C)C)CC1; CN(C)C1[CH]CN(N(C)C)CC1 + [H]; 4.346
cyclopropyl: CN(C)C1CCN(C2CC2)CC1; CN(C)C1[CH]CN(C2CC2)CC1 + [H]; 4.348
methyl: CN1CCC(N(C)C)CC1; CN1C[CH]C(N(C)C)CC1 + [H]; 4.348
ethynyl: C#CN1CCC(N(C)C)CC1; C#CN1C[CH]C(N(C)C)CC1 + [H]; 4.351
hydroxymethyl: CN(C)C1CCN(CO)CC1; CN(C)C1[CH]CN(CO)CC1 + [H]; 4.352
bromo: CN(C)C1CCN(Br)CC1; CN(C)C1[CH]CN(Br)CC1 + [H]; 4.359
trifluoromethyl: CN(C)C1CCN(C(F)(F)F)CC1; CN(C)C1[CH]CN(C(F)(F)F)CC1 + [H]; 4.377

Deprotonation enthalpy

substituent: molecule; product; deprotonation enthalpy (eV)
cyanomethyl: N#CCC(N)C(=O)NCOc1ccccc1; N#CCC(N)C(=O)[N-]COc1ccccc1; 14.800
2-thienyl: NC(C(=O)NCOc1ccccc1)c1cccs1; NC(C(=O)[N-]COc1ccccc1)c1cccs1; 14.824
2-hydroxyethyl: NC(CCO)C(=O)NCOc1ccccc1; NC(CCO)C(=O)[N-]COc1ccccc1; 14.923
carbamoyl: NC(=O)C(N)C(=O)NCOc1ccccc1; NC(=O)C(N)C(=O)[N-]COc1ccccc1; 14.943
methoxycarbonyl: COC(=O)C(N)C(=O)NCOc1ccccc1; COC(=O)C(N)C(=O)[N-]COc1ccccc1; 15.044
trimethylsilyl: C[Si](C)(C)C(N)C(=O)NCOc1ccccc1; C[Si](C)(C)C(N)C(=O)[N-]COc1ccccc1; 15.064
cyclopropyl: NC(C(=O)NCOc1ccccc1)C1CC1; NC(C(=O)[N-]COc1ccccc1)C1CC1; 15.070